Acidities of OCCC(Cl)CO, computed (isolated molecules, 298.15 K, from a machine-learned potential, ±0.4 kcal/mol)

ion formed	atom	deprotonation enthalpy (kcal/mol)
[O-]CC(Cl)CCO	O	351.9